## Reaction thermochemistry (calculated, gas phase, 298.15 K, ±2 kJ/mol)

| reaction | type | ΔH (kJ/mol) | Gibbs energy of reaction (kJ/mol) |
| --- | --- | --- | --- |
| CCc1cocc1Br + Cl (hydrogen chloride) → CCc1cocc1Cl + Br (hydrogen bromide) | exchange of bromine for chlorine | 7 | 7 |
| CCc1cocc1Br + ClCl (chlorine) → ClCCc1cocc1Br + Cl (hydrogen chloride) | chlorination of a saturated carbon | -120 | -117 |